## Vibrations, computed (gas phase, harmonic)

### C=C[C@@](O)(CC(N)=O)OC, C6H11NO3

Vibrational wavenumbers, cm⁻¹: 52, 79, 85, 101, 159, 207, 271, 293, 312, 340, 366, 416, 462, 521, 562, 568, 623, 682, 687, 743, 806, 894, 912, 968, 1017, 1023, 1053, 1091, 1108, 1141, 1187, 1211, 1221, 1276, 1301, 1320, 1421, 1426, 1473, 1475, 1493, 1498, 1524, 1633, 1697, 1745, 3032, 3076, 3107, 3134, 3150, 3155, 3169, 3256, 3601, 3611, 3742
Zero-point energy: 4.741 eV
Entropy at 298.15 K (vibrations below 60 cm^-1 counted as 60): 432.5 J/(mol K)
Rotational constants (GHz): 2.153, 0.926, 0.843

### CN(C)CCCCCC1CC1, C10H21N

Vibrational wavenumbers, cm⁻¹: 29, 39, 60, 87, 107, 140, 188, 206, 258, 271, 299, 334, 357, 394, 418, 433, 463, 564, 730, 770, 781, 812, 836, 843, 886, 918, 938, 979, 988, 1036, 1046, 1066, 1069, 1073, 1078, 1112, 1118, 1123, 1139, 1141, 1181, 1202, 1216, 1226, 1239, 1272, 1291, 1309, 1316, 1331, 1338, 1361, 1390, 1407, 1420, 1430, 1441, 1470, 1473, 1482, 1488, 1489, 1495, 1501, 1506, 1511, 1513, 1519, 1519, 2911, 2929, 2936, 3006, 3013, 3024, 3032, 3046, 3058, 3062, 3072, 3078, 3083, 3083, 3120, 3129, 3139, 3144, 3148, 3225, 3238
Zero-point energy: 8.118 eV
Entropy at 298.15 K (vibrations below 60 cm^-1 counted as 60): 477.8 J/(mol K)
Rotational constants (GHz): 1.880, 0.427, 0.383

### CC(=O)O[C@H]1CC[C@@H](CCl)CC1, C9H15ClO2

Vibrational wavenumbers, cm⁻¹: 42, 42, 60, 86, 120, 137, 186, 225, 245, 316, 335, 387, 416, 445, 484, 502, 608, 638, 680, 765, 788, 806, 866, 882, 921, 949, 958, 977, 991, 1045, 1062, 1072, 1092, 1099, 1126, 1130, 1188, 1195, 1214, 1273, 1288, 1289, 1306, 1340, 1352, 1375, 1382, 1386, 1397, 1401, 1411, 1423, 1480, 1480, 1486, 1488, 1492, 1494, 1506, 1795, 3014, 3027, 3034, 3037, 3041, 3066, 3075, 3076, 3093, 3098, 3099, 3103, 3138, 3140, 3181
Zero-point energy: 6.332 eV
Entropy at 298.15 K (vibrations below 60 cm^-1 counted as 60): 471.1 J/(mol K)
Rotational constants (GHz): 1.922, 0.342, 0.336

### CC(=O)O[C@H]1CC[C@H](CCl)CC1, C9H15ClO2

Vibrational wavenumbers, cm⁻¹: 44, 50, 67, 91, 103, 138, 188, 228, 258, 280, 332, 365, 416, 460, 464, 489, 580, 612, 668, 768, 798, 807, 856, 910, 924, 939, 973, 998, 1014, 1046, 1072, 1077, 1080, 1108, 1131, 1135, 1183, 1215, 1245, 1278, 1287, 1289, 1298, 1340, 1343, 1354, 1357, 1386, 1400, 1406, 1413, 1423, 1481, 1486, 1488, 1492, 1495, 1502, 1512, 1794, 3008, 3015, 3028, 3033, 3038, 3064, 3066, 3075, 3077, 3096, 3098, 3105, 3140, 3140, 3182
Zero-point energy: 6.330 eV
Entropy at 298.15 K (vibrations below 60 cm^-1 counted as 60): 472.1 J/(mol K)
Rotational constants (GHz): 2.764, 0.294, 0.279

### CC(=O)[C@@](N)(O)CCC#N, C6H10N2O2

Vibrational wavenumbers, cm⁻¹: 48, 58, 99, 117, 129, 206, 255, 281, 293, 365, 374, 395, 456, 476, 509, 518, 612, 653, 709, 785, 872, 940, 957, 983, 1030, 1052, 1070, 1135, 1170, 1205, 1262, 1275, 1308, 1327, 1397, 1402, 1456, 1471, 1484, 1488, 1499, 1672, 1768, 2299, 3050, 3055, 3066, 3113, 3129, 3131, 3175, 3497, 3581, 3691
Zero-point energy: 4.423 eV
Entropy at 298.15 K (vibrations below 60 cm^-1 counted as 60): 436.4 J/(mol K)
Rotational constants (GHz): 2.068, 0.790, 0.736

### C=CC[C@@H](N)C(F)(F)F, C5H8F3N

Vibrational wavenumbers, cm⁻¹: 62, 76, 100, 168, 247, 275, 289, 342, 377, 434, 488, 552, 582, 650, 702, 819, 889, 917, 941, 957, 999, 1028, 1103, 1163, 1169, 1197, 1232, 1298, 1313, 1327, 1336, 1402, 1419, 1463, 1491, 1669, 1696, 3032, 3073, 3103, 3143, 3178, 3237, 3508, 3599
Zero-point energy: 3.598 eV
Entropy at 298.15 K (vibrations below 60 cm^-1 counted as 60): 401.2 J/(mol K)
Rotational constants (GHz): 2.894, 0.952, 0.849